Horse cut from potassium bromide, K25Br25, heated, 1.5 ps at each temperature, computed

temperature (K),bonds left from before heating,pieces,outcome
300,96%,1,bends but holds
700,88%,1,bends but holds
1100,77%,1,rearranges
1600,71%,1,rearranges
2200,39%,2,loses its order and sheds a piece

Pieces at the end of 2200 K: K24Br24 and KBr

Relaxed (Å):
Br -10.38 2.89 -1.26
K -7.76 -2.10 -3.84
Br -10.48 -0.86 -3.58
K -10.50 -0.10 -0.51
Br -5.82 0.11 -4.90
K -8.43 1.70 -3.42
Br -9.19 0.50 2.54
K -7.12 1.19 4.78
K -4.21 2.73 -4.43
Br -6.05 3.65 -2.12
K -7.83 2.68 0.41
Br -7.23 -0.46 -1.15
K -6.45 -0.89 1.83
Br -4.92 -1.10 4.74
Br -2.01 1.96 -2.38
K -3.65 3.42 -0.06
Br -5.37 2.33 2.43
K -3.96 -0.77 -2.33
Br -3.68 -1.61 0.83
K -2.78 -3.07 3.41
K -2.64 0.76 3.23
Br -1.17 -2.29 -2.54
K -1.00 -0.33 -0.02
Br -0.17 -1.45 3.07
Br -0.99 2.74 1.43
K 1.97 -2.09 -2.66
Br 1.90 0.23 -0.53
K 2.87 -1.52 1.85
K 0.92 3.07 -1.15
Br 8.28 -2.32 -5.49
K 6.74 -2.33 -2.82
Br 4.47 -2.81 -0.66
K 5.67 -1.59 -6.99
Br 4.36 -0.62 -4.26
K 4.84 0.50 -1.17
Br 5.38 0.46 2.11
Br 6.31 1.28 -7.60
K 4.95 2.61 -5.11
Br 4.00 3.48 -2.12
Br 7.97 0.52 -1.85
K 8.39 0.50 1.23
Br 9.28 1.25 4.30
K 11.70 0.89 6.16
K 8.51 0.89 -5.28
Br 7.81 3.86 -4.59
K 7.17 3.78 -1.64
Br 8.36 3.80 1.34
K 6.53 2.80 3.68
K 10.99 3.74 3.04
Br 13.20 3.20 5.06

Starfish cut from diamond, C18H24, heated, 1.5 ps at each temperature

temperature (K)  bonds left from before heating  pieces  outcome
300              100%                            1       holds its shape
700              100%                            1       holds its shape
1100             100%                            1       holds its shape
1600             100%                            1       holds its shape
2200             100%                            1       holds its shape